# Computed bond dissociation enthalpies (isolated molecules, 298.15 K, some bonds left out, ±2 kJ/mol)

## CC(=O)Nc1cccc(C(=O)CC(C)(C)C)c1

bond,radicals formed,bond dissociation enthalpy (kJ/mol)
C-C,[CH2]C(=O)c1cccc(NC(C)=O)c1 + C[C](C)C,335.5
C-N,C[C]=O + CC(C)(C)CC(=O)c1cccc([NH])c1,349.5
C-C,CC(=O)Nc1cccc([C]=O)c1 + [CH2]C(C)(C)C,351.4
C-C,C[C](C)CC(=O)c1cccc(NC(C)=O)c1 + [CH3],358.6
C-C,[CH3] + CC(C)(C)CC(=O)c1cccc(N[C]=O)c1,368.0
C-H,CC(=O)Nc1cccc(C(=O)[CH]C(C)(C)C)c1 + [H],385.3
N-H,CC(=O)[N]c1cccc(C(=O)CC(C)(C)C)c1 + [H],404.1
C-C,CC(=O)Nc1c[c]ccc1 + CC(C)(C)C[C]=O,405.7
C-H,[CH2]C(=O)Nc1cccc(C(=O)CC(C)(C)C)c1 + [H],410.2
C-H,[CH2]C(C)(C)CC(=O)c1cccc(NC(C)=O)c1 + [H],426.8
C-N,CC([NH])=O + CC(C)(C)CC(=O)c1c[c]ccc1,460.3
C-H,CC(=O)Nc1[c]c(C(=O)CC(C)(C)C)ccc1 + [H],463.6
C-H,CC(=O)Nc1cc[c]c(C(=O)CC(C)(C)C)c1 + [H],468.3
C-H,CC(=O)Nc1c[c]cc(C(=O)CC(C)(C)C)c1 + [H],471.5
C-H,CC(=O)Nc1[c]ccc(C(=O)CC(C)(C)C)c1 + [H],473.0

## COC(=O)CC[N+](C)(C)[O-]

bond,radicals formed,bond dissociation enthalpy (kJ/mol)
C-C,[CH2]C(=O)OC + [CH2][N+](C)(C)[O-],369.4
C-O,[CH3] + C[N+](C)([O-])CCC([O])=O,370.1
C-C,CO[C]=O + [CH2]C[N+](C)(C)[O-],396.7
C-H,COC(=O)[CH]C[N+](C)(C)[O-] + [H],398.7
C-H,[CH2]OC(=O)CC[N+](C)(C)[O-] + [H],416.6
C-H,COC(=O)C[CH][N+](C)(C)[O-] + [H],423.2
C-O,C[O] + C[N+](C)([O-])CC[C]=O,423.6
C-H,[CH2][N+](C)([O-])CCC(=O)OC + [H],437.5

## c1ccc(-n2ccnn2)cc1

bond,radicals formed,bond dissociation enthalpy (kJ/mol)
C-N,[c]1ccccc1 + C1=CN=N[N]1,455.2
C-H,[c]1ccccc1-n1ccnn1 + [H],471.9
C-H,[c]1cccc(-n2ccnn2)c1 + [H],473.2
C-H,[c]1ccc(-n2ccnn2)cc1 + [H],475.2
C-H,[c]1cn(-c2ccccc2)nn1 + [H],501.2
C-H,[c]1cnnn1-c1ccccc1 + [H],503.3

## NCC(O)N=O

bond,radicals formed,bond dissociation enthalpy (kJ/mol)
C-N,NC[CH]O + [N]=O,162.7
C-C,[CH2]N + O=N[CH]O,240.7
C-H,NC[C](O)N=O + [H],290.4
C-O,NC[CH]N=O + [OH],293.3
C-N,[NH2] + [CH2]C(O)N=O,363.4
N-H,[NH]CC(O)N=O + [H],426.0

## N#CCCC(=S)OCN

bond,radicals formed,bond dissociation enthalpy (kJ/mol)
C-O,N#CCCC([O])=S + [CH2]N,267.1
C-C,[CH2]C#N + [CH2]C(=S)OCN,299.1
C-C,[CH2]CC#N + NCO[C]=S,367.8
C-H,N#CC[CH]C(=S)OCN + [H],370.7
C-N,[CH2]OC(=S)CCC#N + [NH2],383.7
C-H,N#C[CH]CC(=S)OCN + [H],391.1
C-O,N#CCC[C]=S + NC[O],403.5
C-H,N#CCCC(=S)O[CH]N + [H],406.8
N-H,N#CCCC(=S)OC[NH] + [H],437.6
C-C,[C]#N + [CH2]CC(=S)OCN,503.3

## CSc1coc(OC(C)=O)n1

bond,radicals formed,bond dissociation enthalpy (kJ/mol)
C-O,CSc1coc([O])n1 + C[C]=O,240.1
C-S,[CH3] + CC(=O)Oc1nc([S])co1,278.4
C-S,C[S] + CC(=O)Oc1n[c]co1,389.3
C-H,[CH2]Sc1coc(OC(C)=O)n1 + [H],400.6
C-C,CSc1coc(O[C]=O)n1 + [CH3],403.0
C-H,[CH2]C(=O)Oc1nc(SC)co1 + [H],413.1
C-O,CSc1co[c]n1 + CC([O])=O,441.4
C-H,CSc1[c]oc(OC(C)=O)n1 + [H],512.6

## C#CCCC=O

bond,radicals formed,bond dissociation enthalpy (kJ/mol)
C-C,C#C[CH2] + [CH2]C=O,301.1
C-C,C#CC[CH2] + [CH]=O,353.6
C-H,C#C[CH]CC=O + [H],374.6
C-H,C#CCC[C]=O + [H],374.7
C-H,C#CC[CH]C=O + [H],385.2
C-C,[C]#C + [CH2]CC=O,522.4
C-H,[C]#CCCC=O + [H],558.0

## NC1CCCCC1C(=O)O

bond,radicals formed,bond dissociation enthalpy (kJ/mol)
C-N,[NH2] + O=C(O)C1[CH]CCCC1,371.5
C-H,N[C]1CCCCC1C(=O)O + [H],386.0
C-H,NC1CCCC[C]1C(=O)O + [H],391.6
C-C,NC1[CH]CCCC1 + O=[C]O,393.7
C-H,NC1CCC[CH]C1C(=O)O + [H],414.7
C-H,NC1[CH]CCCC1C(=O)O + [H],415.4
C-H,NC1CC[CH]CC1C(=O)O + [H],415.6
C-H,NC1C[CH]CCC1C(=O)O + [H],415.7
N-H,[NH]C1CCCCC1C(=O)O + [H],426.9
C-O,NC1CCCCC1[C]=O + [OH],459.5
O-H,NC1CCCCC1C([O])=O + [H],460.5